Calculated geometry and vibrations (isolated molecules, Å, at the energy minimum):

O=C(Nc1ccccc1F)[C@@H]1CCC[C@H]1/C=N\O, C13H15FN2O2

Vibrational wavenumbers, cm⁻¹: 27, 38, 50, 61, 91, 114, 152, 181, 203, 220, 246, 269, 301, 324, 344, 388, 433, 457, 472, 531, 540, 567, 571, 598, 630, 684, 701, 732, 751, 764, 769, 815, 855, 863, 876, 884, 892, 912, 932, 936, 957, 963, 984, 998, 1024, 1053, 1061, 1080, 1121, 1126, 1172, 1188, 1201, 1215, 1220, 1238, 1272, 1285, 1287, 1314, 1316, 1328, 1338, 1345, 1354, 1358, 1383, 1396, 1492, 1496, 1501, 1518, 1527, 1589, 1647, 1670, 1701, 1754, 3038, 3051, 3069, 3071, 3078, 3102, 3109, 3126, 3165, 3194, 3207, 3219, 3256, 3550, 3839
Zero-point energy: 168.3 kcal/mol
Entropy at 298.15 K (vibrations below 60 cm^-1 counted as 60): 533.4 J/(mol K)
Rotational constants (GHz): 0.784, 0.263, 0.208

33
O=C(Nc1ccccc1F)[C@@H]1CCC[C@H]1/C=N\O
O -1.21 -0.24 -1.69
C -0.25 -0.07 -0.96
N -0.11 0.99 -0.11
C -1.03 2.02 0.13
C -2.22 2.21 -0.57
C -3.04 3.29 -0.24
C -2.70 4.19 0.76
C -1.50 4.01 1.46
C -0.70 2.94 1.13
F 0.46 2.75 1.79
C 0.93 -1.04 -0.87
C 0.94 -2.06 -2.02
C 1.07 -3.44 -1.35
C 0.34 -3.25 -0.03
C 0.83 -1.88 0.45
C 2.17 -1.99 1.12
N 2.77 -1.07 1.77
O 2.02 0.12 1.77
H 0.69 0.96 0.51
H -2.50 1.52 -1.34
H -3.97 3.43 -0.79
H -3.34 5.02 1.00
H -1.19 4.68 2.25
H 1.84 -0.45 -0.85
H 1.73 -1.86 -2.73
H -0.02 -1.99 -2.54
H 2.12 -3.67 -1.17
H 0.66 -4.24 -1.96
H 0.54 -4.04 0.70
H -0.73 -3.21 -0.20
H 0.14 -1.41 1.16
H 2.72 -2.92 1.09
H 2.54 0.71 2.32

CCC(=O)CBr, C4H7BrO

Vibrational wavenumbers, cm⁻¹: 32, 66, 152, 211, 245, 394, 481, 588, 662, 773, 806, 897, 1012, 1052, 1096, 1136, 1214, 1240, 1293, 1395, 1424, 1464, 1470, 1502, 1509, 1774, 3030, 3058, 3079, 3104, 3138, 3141, 3191
Zero-point energy: 65.2 kcal/mol
Entropy at 298.15 K (vibrations below 60 cm^-1 counted as 60): 369.2 J/(mol K)
Rotational constants (GHz): 4.880, 1.076, 0.964

13
CCC(=O)CBr
C -1.43 1.29 -0.13
C -0.56 0.09 -0.46
C 0.47 -0.19 0.60
O 0.53 0.40 1.65
C 1.45 -1.31 0.32
Br 2.71 -0.74 -1.04
H -0.83 2.19 -0.05
H -1.94 1.16 0.83
H -2.18 1.44 -0.90
H -0.05 0.22 -1.41
H -1.17 -0.81 -0.57
H 0.97 -2.20 -0.07
H 2.03 -1.53 1.21

CC(=C=O)c1ccncc1, C8H7NO

Vibrational wavenumbers, cm⁻¹: 50, 118, 133, 216, 233, 302, 385, 392, 441, 512, 552, 675, 685, 726, 748, 825, 869, 970, 976, 1002, 1007, 1058, 1087, 1101, 1117, 1247, 1251, 1302, 1364, 1398, 1421, 1452, 1491, 1519, 1536, 1598, 1643, 2171, 3036, 3103, 3133, 3168, 3171, 3185, 3207
Zero-point energy: 82.3 kcal/mol
Entropy at 298.15 K (vibrations below 60 cm^-1 counted as 60): 386.2 J/(mol K)
Rotational constants (GHz): 2.804, 0.934, 0.704

17
CC(=C=O)c1ccncc1
C 1.98 -0.31 1.39
C 1.01 0.62 0.71
C 1.20 1.93 0.84
O 1.36 3.07 0.96
C -0.12 0.14 -0.09
C -0.34 -1.23 -0.24
C -1.42 -1.66 -0.99
N -2.29 -0.85 -1.60
C -2.07 0.46 -1.45
C -1.02 1.00 -0.72
H 1.46 -0.95 2.10
H 2.75 0.24 1.92
H 2.48 -0.95 0.65
H 0.31 -1.96 0.22
H -1.60 -2.72 -1.11
H -2.77 1.12 -1.94
H -0.92 2.07 -0.65

NCc1ccc(CC(=O)O)[nH]1, C7H10N2O2

Vibrational wavenumbers, cm⁻¹: 32, 46, 74, 102, 179, 201, 278, 320, 345, 373, 460, 518, 606, 623, 642, 657, 682, 710, 779, 788, 838, 859, 900, 957, 981, 1009, 1023, 1050, 1071, 1152, 1172, 1204, 1230, 1262, 1287, 1309, 1325, 1413, 1420, 1458, 1465, 1478, 1516, 1562, 1634, 1657, 1810, 3011, 3018, 3053, 3128, 3240, 3254, 3504, 3595, 3631, 3764
Zero-point energy: 108.2 kcal/mol
Entropy at 298.15 K (vibrations below 60 cm^-1 counted as 60): 430.7 J/(mol K)
Rotational constants (GHz): 2.015, 0.668, 0.519

21
NCc1ccc(CC(=O)O)[nH]1
N -2.46 1.66 0.45
C -2.27 1.16 -0.92
C -0.91 0.56 -1.05
C 0.00 0.58 -2.08
C 1.13 -0.18 -1.66
C 0.86 -0.64 -0.39
C 1.68 -1.53 0.49
C 1.66 -1.15 1.94
O 0.74 -0.63 2.53
O 2.80 -1.50 2.57
N -0.39 -0.20 -0.04
H -3.41 1.98 0.58
H -1.85 2.46 0.61
H -3.03 0.40 -1.09
H -2.39 1.92 -1.70
H -0.12 1.09 -3.02
H 2.02 -0.38 -2.22
H 2.71 -1.54 0.14
H 1.32 -2.56 0.46
H 2.68 -1.27 3.50
H -0.77 -0.24 0.89

C[C@@H](CN)C1CCC1, C7H15N

Vibrational wavenumbers, cm⁻¹: 85, 103, 140, 159, 222, 256, 289, 323, 395, 424, 491, 640, 772, 789, 846, 869, 907, 932, 939, 960, 963, 1009, 1030, 1068, 1088, 1123, 1175, 1200, 1208, 1228, 1238, 1258, 1263, 1272, 1290, 1298, 1337, 1368, 1403, 1407, 1434, 1482, 1490, 1500, 1509, 1517, 1518, 1662, 2958, 3014, 3023, 3030, 3048, 3052, 3066, 3068, 3098, 3110, 3111, 3113, 3129, 3508, 3590
Zero-point energy: 134.1 kcal/mol
Entropy at 298.15 K (vibrations below 60 cm^-1 counted as 60): 388.7 J/(mol K)
Rotational constants (GHz): 4.022, 1.170, 0.967

23
C[C@@H](CN)C1CCC1
C -1.20 -0.71 -1.47
C -0.60 0.22 -0.42
C -1.63 0.63 0.62
N -2.73 1.37 0.02
C 0.59 -0.43 0.26
C 1.85 -0.74 -0.59
C 2.71 -0.34 0.62
C 1.49 0.43 1.18
H -1.60 -1.61 -1.00
H -0.44 -1.02 -2.19
H -2.00 -0.23 -2.02
H -0.26 1.13 -0.91
H -1.16 1.28 1.36
H -1.96 -0.27 1.16
H -3.34 1.75 0.74
H -3.31 0.76 -0.54
H 0.28 -1.33 0.79
H 1.95 -0.02 -1.40
H 1.97 -1.74 -0.99
H 2.95 -1.20 1.24
H 3.62 0.23 0.44
H 1.31 0.40 2.25
H 1.49 1.47 0.85

CC(=O)OC[C@@H](CN)Cc1ccccc1, C12H17NO2

Vibrational wavenumbers, cm⁻¹: 27, 35, 42, 64, 67, 85, 112, 130, 211, 216, 247, 263, 278, 329, 353, 413, 431, 473, 531, 580, 594, 616, 629, 671, 714, 758, 820, 821, 845, 862, 864, 914, 931, 954, 989, 995, 1005, 1018, 1020, 1050, 1054, 1071, 1076, 1092, 1121, 1159, 1172, 1185, 1199, 1232, 1243, 1274, 1297, 1314, 1332, 1350, 1358, 1383, 1396, 1408, 1420, 1432, 1481, 1485, 1488, 1492, 1501, 1508, 1533, 1632, 1653, 1663, 1794, 3013, 3034, 3056, 3066, 3080, 3082, 3087, 3140, 3146, 3160, 3169, 3181, 3184, 3194, 3206, 3514, 3598
Zero-point energy: 172.5 kcal/mol
Entropy at 298.15 K (vibrations below 60 cm^-1 counted as 60): 528.0 J/(mol K)
Rotational constants (GHz): 1.243, 0.285, 0.256

32
CC(=O)OC[C@@H](CN)Cc1ccccc1
C 4.85 -0.15 -0.71
C 3.43 -0.29 -1.19
O 2.95 -1.30 -1.64
O 2.76 0.87 -1.06
C 1.39 0.85 -1.50
C 0.48 0.26 -0.45
C 0.46 1.11 0.82
N -0.15 2.42 0.56
C -0.92 0.08 -1.05
C -1.91 -0.51 -0.08
C -2.99 0.23 0.39
C -3.88 -0.32 1.32
C -3.69 -1.61 1.78
C -2.62 -2.37 1.31
C -1.74 -1.82 0.38
H 4.85 0.16 0.33
H 5.36 -1.10 -0.82
H 5.35 0.62 -1.29
H 1.33 0.28 -2.43
H 1.14 1.89 -1.68
H 0.86 -0.73 -0.18
H -0.05 0.56 1.61
H 1.49 1.27 1.14
H 0.16 3.09 1.25
H -1.15 2.36 0.65
H -1.29 1.04 -1.41
H -0.84 -0.57 -1.93
H -3.15 1.23 0.02
H -4.71 0.27 1.67
H -4.38 -2.04 2.50
H -2.48 -3.38 1.65
H -0.91 -2.41 0.02